## Computed electron affinities of radicals (gas phase, 298.15 K, ±0.5 kcal/mol)

radical	anion	electron affinity (kcal/mol)
C=CCC([O])CC=C	C=CCC([O-])CC=C	51.9
C=CCC([O])CCN	C=CCC([O-])CCN	54.6